Computed heats of reaction (gas phase, 298.15 K, from a machine-learned potential, ±3 kJ/mol):

reaction,type,heat of reaction (kJ/mol)
Cc1cnc(C(=O)O)nc1 + methane (C) → Cc1cnc(C)nc1 + formic acid (O=CO),exchange of groups with methane,12.5